Computed tautomers (isolated molecules, 298.15 K, from a machine-learned potential, ±0.5 kcal/mol)

| tautomer A | tautomer B | ΔH (A to B) (kcal/mol) | ΔG (A to B) (kcal/mol) |
| --- | --- | --- | --- |
| COC(=O)CN | COC(O)=CN | 26.2 | 26.3 |
| COC(=O)CN | COC(O)C=N | 22.1 | 22.9 |
| O=c1cc(C(F)(F)F)[nH]c(=O)[nH]1 | O=c1nc(O)cc(C(F)(F)F)[nH]1 | 11.2 | 11.3 |
| O=c1cc(C(F)(F)F)[nH]c(=O)[nH]1 | O=c1cc(C(F)(F)F)[nH]c(O)n1 | 16.8 | 16.7 |
| O=c1cc(C(F)(F)F)[nH]c(=O)[nH]1 | O=c1nc(C(F)(F)F)cc(O)[nH]1 | 18.9 | 18.9 |
| O=c1cc(C(F)(F)F)[nH]c(=O)[nH]1 | O=C1N=C(O)CC(C(F)(F)F)=N1 | 29.8 | 29.4 |